Torsional energies, computed (gas phase, the rest relaxed at each angle, atoms numbered as in the SMILES, hydrogens last, ±0.4 kJ/mol):

**C[Si](C)(C)[C@@H]1C=C1C#N**

C1-Si2-C5-C6 angle (degrees),torsional energy (kJ/mol)
0,1.4
60,1.6
120,1.4
180,1.5
240,1.4
300,1.5

**C[C@@H](F)[Si](C)(C)C**

C1-C2-Si4-C5 angle (degrees),torsional energy (kJ/mol)
0,8.9
60,0.0
120,8.9
180,0.1
240,8.9
300,0.0

**C=CC(=C)S(C)(=O)=O**

C2-C3-S5-C6 angle (degrees),torsional energy (kJ/mol)
0,23.0
60,0.5
120,13.0
180,14.0
240,13.0
300,0.5

**FCc1c[nH]c2ccccc12**

F1-C2-C3-C4 angle (degrees),torsional energy (kJ/mol)
0,4.3
60,5.8
120,0.5
180,14.6
240,0.5
300,5.8

**CC[C@@H]1C(=O)N[C@@H]1c1ccc(Cl)cc1**

N6-C7-C8-C9 angle (degrees),torsional energy (kJ/mol)
0,1.4
60,26.1
120,10.0
180,1.3
240,26.6
300,11.2